Computed conformers (isolated molecules, atoms numbered as in the SMILES, hydrogens last, ±0.1 kcal/mol):

CC(C)(C)CC(=O)/C=C(/O)c1ccc(F)cc1

| conformer | shape | energy above the lowest (kcal/mol) |
| --- | --- | --- |
| 1 | C1-C2-C5-C6 176°; C2-C5-C6-O7 82°; C5-C6-C8-C9 174°; C8-C9-O10-H30 -170°; C8-C9-C11-C12 -131° | 0.00 |
| 2 | C1-C2-C5-C6 63°; C2-C5-C6-O7 -85°; C5-C6-C8-C9 -177°; C8-C9-O10-H30 -170°; C8-C9-C11-C12 51° | 0.08 |
| 3 | C1-C2-C5-C6 177°; C2-C5-C6-O7 78°; C5-C6-C8-C9 -35°; C8-C9-O10-H30 -7°; C8-C9-C11-C12 138° | 0.45 |
| 4 | C1-C2-C5-C6 62°; C2-C5-C6-O7 -1°; C5-C6-C8-C9 -178°; C8-C9-O10-H30 -180°; C8-C9-C11-C12 -93° | 0.79 |

CC(C)/C(O)=C\C(=O)CBr

| conformer | shape | energy above the lowest (kcal/mol) |
| --- | --- | --- |
| 1 | C1-C2-C4-O5 -77°; C2-C4-O5-H18 178°; C4-C6-C7-O8 -7°; C6-C7-C9-Br10 -57° | 0.00 |
| 2 | C1-C2-C4-O5 -67°; C2-C4-O5-H18 178°; C4-C6-C7-O8 -3°; C6-C7-C9-Br10 60° | 0.05 |
| 3 | C1-C2-C4-O5 -89°; C2-C4-O5-H18 -6°; C4-C6-C7-O8 -8°; C6-C7-C9-Br10 -63° | 0.76 |
| 4 | C1-C2-C4-O5 115°; C2-C4-O5-H18 180°; C4-C6-C7-O8 1°; C6-C7-C9-Br10 62° | 2.25 |

CC(C)/C(O)=C/C(=O)C[C@H]1CO1

| conformer | shape | energy above the lowest (kcal/mol) |
| --- | --- | --- |
| 1 | C1-C2-C4-O5 -170°; C2-C4-O5-H20 -179°; C4-C6-C7-O8 0°; C6-C7-C9-C10 55°; C7-C9-C10-C11 -149°; hydrogen bond O5-H···O8 1.65 Å | 0.00 |
| 2 | C1-C2-C4-O5 -63°; C2-C4-O5-H20 180°; C4-C6-C7-O8 -1°; C6-C7-C9-C10 63°; C7-C9-C10-C11 -148°; hydrogen bond O5-H···O8 1.65 Å | 0.05 |
| 3 | C1-C2-C4-O5 -61°; C2-C4-O5-H20 -180°; C4-C6-C7-O8 -1°; C6-C7-C9-C10 179°; C7-C9-C10-C11 94°; hydrogen bond O5-H···O8 1.65 Å | 0.16 |
| 4 | C1-C2-C4-O5 -62°; C2-C4-O5-H20 -180°; C4-C6-C7-O8 -1°; C6-C7-C9-C10 119°; C7-C9-C10-C11 -152°; hydrogen bond O5-H···O8 1.63 Å | 0.29 |
| 5 | C1-C2-C4-O5 -62°; C2-C4-O5-H20 -180°; C4-C6-C7-O8 -1°; C6-C7-C9-C10 148°; C7-C9-C10-C11 -154°; hydrogen bond O5-H···O8 1.64 Å | 0.36 |